## Electron affinities of radicals (computed, gas phase, 298.15 K, machine-learned potential, ±2 kJ/mol)

radical: anion; electron affinity (kJ/mol)
- CC#CC(O)COP([O])(=O)O: CC#CC(O)COP(=O)([O-])O; 453
- CSc1cc2ccc(C([NH])=O)cc2o1: CSc1cc2ccc(C([NH-])=O)cc2o1; 303